**Bond dissociation enthalpy by substituent (calculated, gas phase, 298.15 K, ±0.5 kcal/mol)**

| substituent | molecule | product | bond dissociation enthalpy (kcal/mol) |
| --- | --- | --- | --- |
| hydroxymethyl | COC(=O)CC(F)CO | [CH2]C(=O)OC + OC[CH]F | 89.1 |
| acetamido | COC(=O)CC(F)NC(C)=O | [CH2]C(=O)OC + CC(=O)N[CH]F | 89.1 |
| H | COC(=O)CCF | [CH2]C(=O)OC + [CH2]F | 87.7 |
| methoxy | COC(=O)CC(F)OC | [CH2]C(=O)OC + CO[CH]F | 88.5 |
| fluoro | COC(=O)CC(F)F | [CH2]C(=O)OC + F[CH]F | 90.7 |

| substituent | molecule | product | bond dissociation enthalpy (kcal/mol) |
| --- | --- | --- | --- |
| methoxy | COCS(=O)(=O)NCC=O | CO[CH]S(=O)(=O)NCC=O + [H] | 94.1 |
| ethyl | CCCS(=O)(=O)NCC=O | CC[CH]S(=O)(=O)NCC=O + [H] | 99.5 |
| methoxycarbonyl | COC(=O)CS(=O)(=O)NCC=O | COC(=O)[CH]S(=O)(=O)NCC=O + [H] | 98.2 |
| hydroxymethyl | O=CCNS(=O)(=O)CCO | O=CCNS(=O)(=O)[CH]CO + [H] | 101.1 |
| dimethylamino | CN(C)CS(=O)(=O)NCC=O | CN(C)[CH]S(=O)(=O)NCC=O + [H] | 91.0 |

| substituent | molecule | product | bond dissociation enthalpy (kcal/mol) |
| --- | --- | --- | --- |
| methylsulfonyl | CN(C)C(NC(=O)c1ccccc1)S(C)(=O)=O | CN(C)C(NC(=O)c1[c]cccc1)S(C)(=O)=O + [H] | 111.0 |
| bromo | CN(C)C(Br)NC(=O)c1ccccc1 | CN(C)C(Br)NC(=O)c1[c]cccc1 + [H] | 110.9 |
| methoxycarbonyl | COC(=O)C(NC(=O)c1ccccc1)N(C)C | COC(=O)C(NC(=O)c1[c]cccc1)N(C)C + [H] | 112.5 |
| tert-butyl | CN(C)C(NC(=O)c1ccccc1)C(C)(C)C | CN(C)C(NC(=O)c1[c]cccc1)C(C)(C)C + [H] | 110.5 |
| acetamido | CC(=O)NC(NC(=O)c1ccccc1)N(C)C | CC(=O)NC(NC(=O)c1[c]cccc1)N(C)C + [H] | 111.7 |